**Geometry (calculated, gas phase, Å, at the energy minimum)**

22
C8H8N4O2
N 0.51 0.81 0.58
C -1.44 -0.11 -0.46
H -4.64 0.02 -1.13
H 2.38 3.38 2.44
H 0.85 2.48 2.54
H -2.03 0.76 -0.22
H 1.31 3.25 1.02
O -3.89 -0.00 -1.74
C -1.97 -1.18 -1.14
C -0.10 -0.21 -0.10
H -3.42 -1.83 -2.33
H 2.47 -2.43 -0.42
N -1.27 -2.28 -1.50
C 2.55 -0.51 0.55
H 3.59 -0.54 0.84
C 1.69 2.75 1.90
O 2.44 1.59 1.55
N -0.02 -2.39 -1.16
C 1.95 -1.52 -0.13
C 1.77 0.64 0.88
C 0.58 -1.39 -0.48
N -3.32 -1.28 -1.49
SMILES: COc1ccc2nnc(NO)cc2n1

18
C5H9ClO3
O -0.24 0.68 0.73
Cl -1.42 -2.75 1.74
C -1.17 -1.91 0.17
H -2.27 1.08 0.71
O 1.67 -0.44 -1.08
H 3.43 0.51 -0.37
C -1.56 0.28 0.92
H -0.09 2.39 -0.42
H 1.69 1.52 -1.88
H -1.63 -0.04 1.96
H -0.10 -1.70 0.11
H -1.49 -2.60 -0.60
C 2.38 0.37 -0.14
C 1.37 0.95 -1.01
H -0.74 0.96 -1.26
H 2.12 0.18 0.89
O -1.94 -0.77 0.06
C -0.01 1.30 -0.52
SMILES: ClCOCOC[C@H]1CO1

21
C7H12O2
H 1.76 -0.21 1.96
H -2.51 3.38 -1.74
H 2.83 -2.16 1.31
H -0.11 2.67 -2.39
H -1.42 3.80 -0.43
H -0.42 -1.62 -1.26
O -1.21 0.16 -0.54
H 1.67 -2.41 2.64
C -0.47 0.90 -1.42
C -0.72 -1.15 -0.32
H 0.33 0.37 -1.92
C -1.83 2.96 -1.00
H 2.13 -3.78 1.59
H 0.48 0.83 1.12
O 0.87 -2.48 0.73
C 1.94 -2.71 1.62
C 0.44 -1.19 0.64
C -0.74 2.18 -1.66
H -2.40 2.33 -0.32
H -1.55 -1.72 0.09
C 0.93 -0.14 1.28
SMILES: C=C(CO/C=C\C)OC

22
C8H9N4P
H -2.59 1.37 -1.23
H -0.55 -2.32 -1.06
C 1.00 1.43 -2.41
N 0.66 1.36 1.88
H 1.14 2.29 -1.75
N 0.11 -3.41 1.96
C 0.38 -1.02 1.92
C -1.70 1.76 -1.71
N 0.31 1.38 0.57
P -0.44 0.43 -1.87
N -0.23 -3.39 0.64
H -1.31 2.59 -1.12
C 0.03 -1.00 0.57
H 0.98 0.27 3.57
C 0.40 -2.28 2.56
C 0.69 0.22 2.52
H 1.89 0.82 -2.41
C -0.27 -2.26 -0.02
H 0.82 1.77 -3.43
C 0.01 0.27 -0.08
H 0.66 -2.36 3.61
H -1.96 2.10 -2.71
SMILES: CP(C)c1nncc2cnncc12

25
C8H14O3
C 1.69 -1.54 0.13
H -1.84 -0.16 -1.41
C -2.62 1.88 2.11
O -1.19 0.86 0.56
C 0.03 0.35 -1.40
H 0.84 -2.30 -1.70
H 2.13 0.47 -1.75
H 1.22 -0.27 -3.06
H -0.11 1.38 -1.76
C 0.10 0.38 0.12
O -1.04 -0.46 -1.85
H -2.62 2.35 3.09
H 0.86 1.10 0.43
H 2.57 -1.96 -1.80
H 1.89 -2.53 0.55
C 1.63 -1.60 -1.39
H 2.52 -0.89 0.44
C 0.39 -0.99 0.71
C 1.31 -0.22 -1.97
O -0.25 1.62 2.46
H -3.28 1.02 2.11
H -0.44 -1.65 0.45
H 0.44 -0.90 1.79
C -1.22 1.46 1.77
H -2.99 2.59 1.37
SMILES: CC(=O)O[C@H]1CCCC[C@H]1O

25
C8H14O3
O -1.86 1.38 -0.89
H -1.43 1.35 -1.75
H 1.35 -1.47 0.64
C 0.78 -1.16 -2.15
C -0.53 0.75 2.54
C 1.47 -0.83 -3.45
H -0.53 -1.39 2.27
H -2.32 0.30 1.41
H -2.04 2.02 1.62
C 0.19 -0.56 2.25
C 0.86 -0.52 0.88
O 0.54 -2.26 -1.75
H 0.83 -0.20 -4.06
H -0.90 -1.00 -0.28
H 0.93 -0.78 3.02
C -0.16 -0.20 -0.19
H 1.63 0.26 0.87
H 1.70 -1.75 -3.98
C -0.87 1.11 0.09
H 0.20 1.56 2.60
O 0.47 -0.03 -1.48
H -0.11 1.91 0.08
C -1.54 1.07 1.44
H -1.03 0.70 3.51
H 2.38 -0.28 -3.24
SMILES: CC(=O)O[C@H]1CCCC[C@@H]1O